Electron affinities of radicals (calculated, gas phase, 298.15 K, from a machine-learned potential, ±0.6 kcal/mol)

| radical | anion | electron affinity (kcal/mol) |
| --- | --- | --- |
| COC1=NC(N(C)C)=C[N]1 | COc1nc(N(C)C)c[n-]1 | 39.1 |
| COCc1ccc(-c2ccc([NH])cc2)[nH]1 | COCc1ccc(-c2ccc([NH-])cc2)[nH]1 | 41.6 |
| N#C[C]1CC(CO)C(=O)O1 | N#C[C-]1CC(CO)C(=O)O1 | 46.4 |
| O=C[C](NC(=O)c1ccccc1)C1CC1 | O=C[C-](NC(=O)c1ccccc1)C1CC1 | 49.7 |
| COCC1=CC=C(c2ccc(N)cc2)[N]1 | COCc1ccc(-c2ccc(N)cc2)[n-]1 | 50.7 |
| N#CC1C[C](CO)C(=O)O1 | N#CC1C[C-](CO)C(=O)O1 | 59.6 |
| CN(C)c1nnn(C(=O)OC(=O)NC=N[O])n1 | CN(C)c1nnn(C(=O)OC(=O)NC=N[O-])n1 | 63.5 |
| N#CC1CC(C[O])C(=O)O1 | N#CC1CC(C[O-])C(=O)O1 | 68.4 |
| [CH2]S(=O)(=O)C=S | [CH2-]S(=O)(=O)C=S | 68.9 |
| O=CC([N]C(=O)c1ccccc1)C1CC1 | O=CC([N-]C(=O)c1ccccc1)C1CC1 | 77.3 |
| CN(C)c1nnn(C(=O)OC(=O)[N]C=NO)n1 | CN(C)c1nnn(C(=O)OC(=O)[N-]C=NO)n1 | 82.9 |